**Computed effects of one substituent (isolated molecules, 298.15 K, machine-learned potential, ±2 kJ/mol)**

Bond dissociation enthalpy:

substituent: molecule | product | bond dissociation enthalpy (kJ/mol)
vinyl: C=CCCC(C)C(=O)N=[N+]=[N-] | [CH2]C=C + [CH2]C(C)C(=O)N=[N+]=[N-] | 316.5
cyclopropyl: CC(CCC1CC1)C(=O)N=[N+]=[N-] | [CH2]C(C)C(=O)N=[N+]=[N-] + [CH2]C1CC1 | 365.1
carbamoyl: CC(CCC(N)=O)C(=O)N=[N+]=[N-] | [CH2]C(C)C(=O)N=[N+]=[N-] + [CH2]C(N)=O | 370.1
tert-butyl: CC(CCC(C)(C)C)C(=O)N=[N+]=[N-] | [CH2]C(C)C(=O)N=[N+]=[N-] + [CH2]C(C)(C)C | 375.4
aminomethyl: CC(CCCN)C(=O)N=[N+]=[N-] | [CH2]C(C)C(=O)N=[N+]=[N-] + [CH2]CN | 375.6
H: CCC(C)C(=O)N=[N+]=[N-] | [CH3] + [CH2]C(C)C(=O)N=[N+]=[N-] | 377.4
hydroxymethyl: CC(CCCO)C(=O)N=[N+]=[N-] | [CH2]C(C)C(=O)N=[N+]=[N-] + [CH2]CO | 377.6
trifluoromethyl: CC(CCC(F)(F)F)C(=O)N=[N+]=[N-] | [CH2]C(C)C(=O)N=[N+]=[N-] + [CH2]C(F)(F)F | 390.2

substituent: molecule | product | bond dissociation enthalpy (kJ/mol)
bromo: NC(CBr)CC(F)(F)F | N[C](CBr)CC(F)(F)F + [H] | 357.6
nitro: NC(C[N+](=O)[O-])CC(F)(F)F | N[C](C[N+](=O)[O-])CC(F)(F)F + [H] | 368.9
chloro: NC(CCl)CC(F)(F)F | N[C](CCl)CC(F)(F)F + [H] | 369.9
aminomethyl: NCCC(N)CC(F)(F)F | NCC[C](N)CC(F)(F)F + [H] | 372.5
dimethylamino: CN(C)CC(N)CC(F)(F)F | CN(C)C[C](N)CC(F)(F)F + [H] | 373.8
mercapto: NC(CS)CC(F)(F)F | N[C](CS)CC(F)(F)F + [H] | 374.2
trifluoromethyl: NC(CC(F)(F)F)CC(F)(F)F | N[C](CC(F)(F)F)CC(F)(F)F + [H] | 377.1
phenyl: NC(Cc1ccccc1)CC(F)(F)F | N[C](Cc1ccccc1)CC(F)(F)F + [H] | 380.7

Deprotonation enthalpy:

substituent: molecule | product | deprotonation enthalpy (kJ/mol)
acetoxy: CC(=O)Oc1cc2cccc(C(F)(F)F)c2[nH]1 | CC(=O)Oc1cc2cccc(C(F)(F)F)c2[n-]1 | 1387.0
bromo: FC(F)(F)c1cccc2cc(Br)[nH]c12 | FC(F)(F)c1cccc2cc(Br)[n-]c12 | 1397.9
hydroxymethyl: OCc1cc2cccc(C(F)(F)F)c2[nH]1 | OCc1cc2cccc(C(F)(F)F)c2[n-]1 | 1403.7
methylthio: CSc1cc2cccc(C(F)(F)F)c2[nH]1 | CSc1cc2cccc(C(F)(F)F)c2[n-]1 | 1410.4
carboxy: O=C(O)c1cc2cccc(C(F)(F)F)c2[nH]1 | O=C(O)c1cc2cccc(C(F)(F)F)c2[n-]1 | 1414.6
dimethylamino: CN(C)c1cc2cccc(C(F)(F)F)c2[nH]1 | CN(C)c1cc2cccc(C(F)(F)F)c2[n-]1 | 1422.1
amino: Nc1cc2cccc(C(F)(F)F)c2[nH]1 | Nc1cc2cccc(C(F)(F)F)c2[n-]1 | 1428.3
ethyl: CCc1cc2cccc(C(F)(F)F)c2[nH]1 | CCc1cc2cccc(C(F)(F)F)c2[n-]1 | 1433.2